Conformers of C=C(c1ccccc1COC)S(N)(=O)=O (computed, isolated molecules, atoms numbered as in the SMILES, hydrogens last, ±0.004 eV)

conformer  shape                                                                                                                               ΔE (eV)
1          C1-C2-C3-C4 109°; C7-C8-C9-O10 114°; C8-C9-O10-C11 169°; C1-C2-S12-N13 137°; C2-S12-N13-H27 -45°; hydrogen bond N13-H···O10 2.01 Å  0.000
2          C1-C2-C3-C4 114°; C7-C8-C9-O10 -94°; C8-C9-O10-C11 -177°; C1-C2-S12-N13 121°; C2-S12-N13-H27 112°                                   0.099
3          C1-C2-C3-C4 -100°; C7-C8-C9-O10 98°; C8-C9-O10-C11 174°; C1-C2-S12-N13 121°; C2-S12-N13-H27 -117°                                   0.107
4          C1-C2-C3-C4 81°; C7-C8-C9-O10 -37°; C8-C9-O10-C11 177°; C1-C2-S12-N13 -116°; C2-S12-N13-H27 -114°                                   0.126
5          C1-C2-C3-C4 68°; C7-C8-C9-O10 102°; C8-C9-O10-C11 -57°; C1-C2-S12-N13 84°; C2-S12-N13-H27 86°; hydrogen bond N13-H···O10 1.93 Å     0.127